Electron affinities of radicals (computed, isolated molecules, 298.15 K, from a machine-learned potential, ±2 kJ/mol):

radical	anion	electron affinity (kJ/mol)
[S]c1ccc2ccc(C3CC3)nc2c1	[S-]c1ccc2ccc(C3CC3)nc2c1	251
[S]c1ccc2ccc(-c3ccccc3)nc2c1	[S-]c1ccc2ccc(-c3ccccc3)nc2c1	260
[S]c1ccc2ccc(C3CC3)cc2n1	[S-]c1ccc2ccc(C3CC3)cc2n1	269
[S]c1ccc2ccccc2n1	[S-]c1ccc2ccccc2n1	272
[S]c1ccc2ccc(-c3ccccc3)cc2n1	[S-]c1ccc2ccc(-c3ccccc3)cc2n1	278
[O]c1ccc2ccccc2n1	[O-]c1ccc2ccccc2n1	285